Distorted molecules: calculated positions (Å) and forces (eV/Å, ±0.009); atoms in the order of the SMILES, hydrogens last

**FC(F)(F)O[C@H]1CC[C@@H]1C1CC1**

Energy above the relaxed shape: 0.161 eV

atom x y z Fx Fy Fz
F1 0.068 2.449 3.239 -0.008 0.011 0.003
C2 0.756 1.535 2.578 0.001 -0.016 -0.021
F3 1.854 2.119 2.080 -0.010 -0.002 -0.002
F4 1.183 0.618 3.456 0.002 0.001 -0.005
O5 -0.029 1.015 1.630 0.023 -0.005 0.028
C6 0.567 -0.020 0.839 0.063 0.025 0.006
C7 0.591 -1.452 1.387 2.074 -0.802 0.935
C8 0.210 -1.919 -0.038 0.037 -0.036 0.021
C9 -0.320 -0.489 -0.316 -0.007 -0.032 0.060
C10 -0.157 0.125 -1.666 0.022 -0.002 -0.004
C11 -1.259 -0.028 -2.677 0.020 0.036 0.007
C12 -0.997 1.312 -2.046 -0.001 -0.015 -0.008
H13 1.545 0.309 0.488 -0.004 0.006 -0.005
H14 1.608 -1.848 1.872 -2.294 0.882 -1.053
H15 -0.233 -1.598 2.083 0.084 -0.035 0.044
H16 1.089 -2.134 -0.642 0.017 0.005 -0.019
H17 -0.497 -2.738 -0.129 0.009 -0.007 0.009
H18 -1.361 -0.420 0.012 0.000 0.002 -0.006
H19 0.853 0.106 -2.056 -0.007 -0.001 0.003
H20 -2.143 -0.564 -2.366 -0.016 -0.010 0.001
H21 -0.984 -0.163 -3.712 -0.007 -0.002 -0.006
H22 -1.704 1.669 -1.312 -0.001 0.002 0.007
H23 -0.548 2.080 -2.657 0.004 -0.006 0.002

**C#C/C=N/Cc1ccc(C)cc1**

Energy above the relaxed shape: 2.560 eV

atom x y z Fx Fy Fz
C1 1.849 -0.418 -5.175 -0.935 0.332 1.350
C2 1.023 -0.187 -4.295 2.319 -0.408 -2.928
C3 0.015 0.149 -3.361 -4.493 -10.048 -11.917
N4 0.240 0.795 -2.470 0.706 8.569 13.820
C5 -0.893 0.921 -1.458 -0.935 1.005 -0.407
C6 -0.541 0.528 -0.021 -1.173 -1.990 -0.620
C7 0.644 0.917 0.624 -2.393 0.065 -1.597
C8 0.840 0.508 1.904 2.330 0.458 0.136
C9 -0.013 -0.394 2.563 3.000 3.587 -0.520
C10 0.358 -0.676 3.910 0.455 -7.607 0.680
C11 -1.137 -0.717 1.939 -2.416 -2.596 0.677
C12 -1.417 -0.370 0.655 -0.539 1.164 -2.393
H13 2.666 -0.578 -5.853 -0.406 -0.022 0.208
H14 -0.995 -0.448 -3.615 1.523 1.271 0.715
H15 -1.200 2.007 -1.396 0.497 -0.933 -0.400
H16 -1.859 0.371 -1.839 1.840 0.652 0.672
H17 1.194 1.585 0.007 1.179 0.432 0.296
H18 1.810 0.880 2.310 -0.990 -0.622 0.366
H19 -0.376 -1.442 4.335 0.627 1.253 -0.136
H20 0.540 0.040 4.578 0.274 3.307 2.249
H21 1.329 -1.346 3.975 -1.477 1.316 -0.469
H22 -1.782 -1.413 2.480 -0.183 0.230 -0.283
H23 -2.354 -0.759 0.164 1.191 0.584 0.498